## Geometry and vibrations, computed (isolated molecules, Å, at the energy minimum)

### NS(=O)(=O)c1nnno1, CH2N4O3S

Frequencies (harmonic, cm-1): 43, 127, 163, 298, 318, 346, 395, 469, 518, 544, 620, 648, 680, 745, 925, 954, 1030, 1057, 1086, 1230, 1330, 1443, 1466, 1527, 1596, 3547, 3667
Zero-point energy: 1.660 eV
Entropy at 298.15 K (vibrations below 60 cm^-1 counted as 60): 370.5 J/(mol K)
Rotational constants (GHz): 3.387, 1.092, 0.992

11
NS(=O)(=O)c1nnno1 CH2N4O3S
C 0.38 0.48 0.39
N 0.87 -0.43 1.17
O -1.97 0.80 -0.57
S -0.75 0.19 -0.96
H -1.47 -1.76 -0.17
N 1.67 0.29 2.03
N -0.96 -1.40 -0.96
O -0.03 0.55 -2.13
N 1.65 1.51 1.79
O 0.78 1.70 0.66
H -0.15 -1.93 -1.24

### C#C[C@@H]1[C@@H]2CCCN[C@H]2O[C@@H]1S(=O)(=O)Nc1cc2nonc2cn1, C14H15N5O4S

Frequencies (harmonic, cm-1): 17, 26, 37, 38, 93, 96, 115, 133, 136, 188, 207, 232, 239, 263, 271, 292, 314, 331, 349, 363, 390, 418, 428, 447, 452, 506, 513, 548, 555, 562, 596, 625, 628, 635, 656, 664, 687, 693, 734, 787, 791, 794, 811, 850, 860, 868, 872, 884, 900, 915, 920, 929, 941, 943, 961, 981, 1012, 1044, 1048, 1083, 1104, 1117, 1148, 1153, 1180, 1189, 1204, 1227, 1244, 1247, 1256, 1280, 1304, 1310, 1321, 1325, 1338, 1348, 1359, 1372, 1378, 1386, 1402, 1404, 1420, 1455, 1467, 1482, 1491, 1501, 1507, 1514, 1558, 1581, 1671, 2180, 3003, 3022, 3025, 3043, 3047, 3067, 3084, 3088, 3097, 3108, 3192, 3246, 3462, 3485, 3572
Zero-point energy: 8.098 eV
Entropy at 298.15 K (vibrations below 60 cm^-1 counted as 60): 604.4 J/(mol K)
Rotational constants (GHz): 0.456, 0.122, 0.113

39
C#C[C@@H]1[C@@H]2CCCN[C@H]2O[C@@H]1S(=O)(=O)Nc1cc2nonc2cn1 C14H15N5O4S
C -0.25 0.66 1.72
H -1.88 1.60 0.69
C 2.81 -0.32 -4.10
H 1.27 -2.20 -1.43
N -3.06 -0.55 -0.35
H 2.54 -0.57 -5.12
C 4.04 1.02 -2.45
H -2.82 1.54 3.02
C 0.16 -0.77 3.93
C -1.73 0.71 1.33
N 4.89 2.03 -2.42
C 3.48 0.24 -1.41
H -3.11 0.28 -0.93
H 0.92 0.85 -0.15
C 3.71 0.74 -3.80
H 0.16 1.65 1.88
O 0.82 -2.44 1.03
N 2.29 -1.02 -3.14
H -2.69 -0.21 3.01
O 2.65 -0.76 1.27
C -0.01 -0.14 2.92
N 1.94 -1.61 -0.96
S 1.51 -1.28 0.60
H 3.73 0.38 -0.37
C 2.61 -0.73 -1.82
C -4.18 -0.58 0.60
H -5.11 -0.56 0.02
O -0.70 -0.37 -0.43
H 0.34 -1.34 4.81
N 4.35 1.58 -4.59
H -4.36 1.51 1.10
H -4.99 0.42 2.33
C -2.83 0.66 2.37
O 5.06 2.36 -3.74
C -1.85 -0.49 0.42
H -4.14 -1.53 1.12
C -4.17 0.57 1.62
C 0.35 0.08 0.39
H -1.77 -1.41 1.01

### O=[N+]([O-])c1snnc1C(F)(F)F, C3F3N3O2S

Frequencies (harmonic, cm-1): 27, 82, 129, 142, 193, 212, 310, 347, 370, 432, 500, 519, 576, 591, 634, 719, 743, 769, 809, 862, 977, 1143, 1193, 1218, 1245, 1284, 1354, 1382, 1567, 1607
Zero-point energy: 1.360 eV
Entropy at 298.15 K (vibrations below 60 cm^-1 counted as 60): 416.2 J/(mol K)
Rotational constants (GHz): 1.215, 0.800, 0.527

12
O=[N+]([O-])c1snnc1C(F)(F)F C3F3N3O2S
C -0.49 -0.36 -0.74
F 1.04 0.35 2.50
C 0.86 0.68 1.23
N -0.21 0.54 -1.84
O 0.51 1.49 -1.62
F 2.05 0.72 0.64
N -0.53 -1.37 1.30
O -0.74 0.26 -2.90
N -1.29 -2.17 0.63
C -0.05 -0.33 0.56
F 0.33 1.90 1.20
S -1.48 -1.71 -0.96

### C=C(C)C[C@@](O)(OC)c1ccco1, C10H14O3

Frequencies (harmonic, cm-1): 50, 57, 81, 101, 115, 150, 187, 200, 209, 250, 311, 348, 387, 417, 435, 465, 486, 503, 609, 612, 696, 699, 752, 790, 831, 841, 885, 898, 906, 916, 923, 988, 1002, 1018, 1033, 1072, 1083, 1100, 1112, 1169, 1186, 1199, 1222, 1239, 1257, 1271, 1306, 1343, 1410, 1412, 1429, 1450, 1473, 1479, 1489, 1502, 1508, 1519, 1550, 1644, 1692, 3031, 3037, 3066, 3106, 3108, 3122, 3138, 3139, 3149, 3227, 3261, 3282, 3293, 3744
Zero-point energy: 6.135 eV
Entropy at 298.15 K (vibrations below 60 cm^-1 counted as 60): 478.4 J/(mol K)
Rotational constants (GHz): 1.508, 0.518, 0.494

27
C=C(C)C[C@@](O)(OC)c1ccco1 C10H14O3
C -1.67 -2.77 0.45
O 0.08 -0.86 -1.42
C 2.59 0.33 -0.94
H -2.88 0.19 0.75
H -0.70 -1.44 -1.34
C -0.26 -0.82 0.98
H 4.61 1.31 -0.67
C -2.81 -0.74 1.31
H -3.72 -1.32 1.17
H -0.78 -3.33 0.19
C 1.46 0.54 -0.22
H -2.62 -3.28 0.36
H 3.31 2.58 1.37
O 1.68 1.46 0.76
H 2.69 -0.34 -1.77
C -1.59 -1.51 0.89
C -0.70 1.87 -1.49
C 2.98 1.84 0.65
H -0.24 -0.12 1.82
H -1.57 2.51 -1.52
H -2.73 -0.47 2.37
C 3.58 1.19 -0.37
H -0.61 1.32 -2.43
H 0.20 2.48 -1.34
H 0.53 -1.55 1.12
O -0.89 0.98 -0.40
C 0.08 -0.03 -0.29